# Effects of one substituent (calculated, isolated molecules, 298.15 K, ±0.02 eV)

## Bond dissociation enthalpy

substituent: molecule; product; bond dissociation enthalpy (eV)
nitro: CSCNS(=O)(=O)c1cccc([N+](=O)[O-])c1; CSCN[S](=O)=O + O=[N+]([O-])c1c[c]ccc1; 3.638
cyano: CSCNS(=O)(=O)c1cccc(C#N)c1; CSCN[S](=O)=O + N#Cc1c[c]ccc1; 3.642
bromo: CSCNS(=O)(=O)c1cccc(Br)c1; CSCN[S](=O)=O + Brc1c[c]ccc1; 3.663
formyl: CSCNS(=O)(=O)c1cccc(C=O)c1; CSCN[S](=O)=O + O=Cc1c[c]ccc1; 3.663
trifluoromethyl: CSCNS(=O)(=O)c1cccc(C(F)(F)F)c1; CSCN[S](=O)=O + FC(F)(F)c1c[c]ccc1; 3.665
chloro: CSCNS(=O)(=O)c1cccc(Cl)c1; CSCN[S](=O)=O + Clc1c[c]ccc1; 3.665
fluoro: CSCNS(=O)(=O)c1cccc(F)c1; CSCN[S](=O)=O + Fc1c[c]ccc1; 3.666
carboxy: CSCNS(=O)(=O)c1cccc(C(=O)O)c1; CSCN[S](=O)=O + O=C(O)c1c[c]ccc1; 3.676
methylsulfonyl: CSCNS(=O)(=O)c1cccc(S(C)(=O)=O)c1; CSCN[S](=O)=O + CS(=O)(=O)c1c[c]ccc1; 3.676
ethynyl: C#Cc1cccc(S(=O)(=O)NCSC)c1; C#Cc1c[c]ccc1 + CSCN[S](=O)=O; 3.684
acetyl: CSCNS(=O)(=O)c1cccc(C(C)=O)c1; CSCN[S](=O)=O + CC(=O)c1c[c]ccc1; 3.687
mercapto: CSCNS(=O)(=O)c1cccc(S)c1; CSCN[S](=O)=O + Sc1c[c]ccc1; 3.688
methoxycarbonyl: COC(=O)c1cccc(S(=O)(=O)NCSC)c1; COC(=O)c1c[c]ccc1 + CSCN[S](=O)=O; 3.689
H: CSCNS(=O)(=O)c1ccccc1; CSCN[S](=O)=O + [c]1ccccc1; 3.699
hydroxymethyl: CSCNS(=O)(=O)c1cccc(CO)c1; CSCN[S](=O)=O + OCc1c[c]ccc1; 3.700
hydroxy: CSCNS(=O)(=O)c1cccc(O)c1; CSCN[S](=O)=O + Oc1c[c]ccc1; 3.705
carbamoyl: CSCNS(=O)(=O)c1cccc(C(N)=O)c1; CSCN[S](=O)=O + NC(=O)c1c[c]ccc1; 3.708
vinyl: C=Cc1cccc(S(=O)(=O)NCSC)c1; C=Cc1c[c]ccc1 + CSCN[S](=O)=O; 3.709
methylthio: CSCNS(=O)(=O)c1cccc(SC)c1; CSCN[S](=O)=O + CSc1c[c]ccc1; 3.713
acetamido: CSCNS(=O)(=O)c1cccc(NC(C)=O)c1; CSCN[S](=O)=O + CC(=O)Nc1c[c]ccc1; 3.713
methyl: CSCNS(=O)(=O)c1cccc(C)c1; CSCN[S](=O)=O + Cc1c[c]ccc1; 3.713
methoxy: COc1cccc(S(=O)(=O)NCSC)c1; COc1c[c]ccc1 + CSCN[S](=O)=O; 3.719
ethyl: CCc1cccc(S(=O)(=O)NCSC)c1; CCc1c[c]ccc1 + CSCN[S](=O)=O; 3.719
cyclopropyl: CSCNS(=O)(=O)c1cccc(C2CC2)c1; CSCN[S](=O)=O + [c]1cccc(C2CC2)c1; 3.719
aminomethyl: CSCNS(=O)(=O)c1cccc(CN)c1; CSCN[S](=O)=O + NCc1c[c]ccc1; 3.723
isopropyl: CSCNS(=O)(=O)c1cccc(C(C)C)c1; CSCN[S](=O)=O + CC(C)c1c[c]ccc1; 3.727
amino: CSCNS(=O)(=O)c1cccc(N)c1; CSCN[S](=O)=O + Nc1c[c]ccc1; 3.730
tert-butyl: CSCNS(=O)(=O)c1cccc(C(C)(C)C)c1; CSCN[S](=O)=O + CC(C)(C)c1c[c]ccc1; 3.733
acetoxy: CSCNS(=O)(=O)c1cccc(OC(C)=O)c1; CSCN[S](=O)=O + CC(=O)Oc1c[c]ccc1; 3.737
dimethylamino: CSCNS(=O)(=O)c1cccc(N(C)C)c1; CSCN[S](=O)=O + CN(C)c1c[c]ccc1; 3.746

ethynyl: C#CCC(=N)c1ccc(C#N)cc1; C#C[CH]C(=N)c1ccc(C#N)cc1 + [H]; 3.635
4-methylphenyl: Cc1ccc(CC(=N)c2ccc(C#N)cc2)cc1; Cc1ccc([CH]C(=N)c2ccc(C#N)cc2)cc1 + [H]; 3.691
cyclopropyl: N#Cc1ccc(C(=N)CC2CC2)cc1; N#Cc1ccc(C(=N)[CH]C2CC2)cc1 + [H]; 3.829
dimethylphosphino: CP(C)CC(=N)c1ccc(C#N)cc1; CP(C)[CH]C(=N)c1ccc(C#N)cc1 + [H]; 3.868
cyclobutyl: N#Cc1ccc(C(=N)CC2CCC2)cc1; N#Cc1ccc(C(=N)[CH]C2CCC2)cc1 + [H]; 3.868
chloromethyl: N#Cc1ccc(C(=N)CCCl)cc1; N#Cc1ccc(C(=N)[CH]CCl)cc1 + [H]; 3.894
H: CC(=N)c1ccc(C#N)cc1; [CH2]C(=N)c1ccc(C#N)cc1 + [H]; 4.064

## Proton affinity

substituent: molecule; product; proton affinity (eV)
nitro: O=[N+]([O-])c1nc(Cl)co1; O=[N+]([O-])c1[nH+]c(Cl)co1; 8.205
cyano: N#Cc1nc(Cl)co1; N#Cc1[nH+]c(Cl)co1; 8.237
trifluoromethyl: FC(F)(F)c1nc(Cl)co1; FC(F)(F)c1[nH+]c(Cl)co1; 8.423
fluoro: Fc1nc(Cl)co1; Fc1[nH+]c(Cl)co1; 8.467
formyl: O=Cc1nc(Cl)co1; O=Cc1[nH+]c(Cl)co1; 8.640
methylsulfonyl: CS(=O)(=O)c1nc(Cl)co1; CS(=O)(=O)c1[nH+]c(Cl)co1; 8.676
chloro: Clc1coc(Cl)n1; Clc1coc(Cl)[nH+]1; 8.702
carboxy: O=C(O)c1nc(Cl)co1; O=C(O)c1[nH+]c(Cl)co1; 8.739
bromo: Clc1coc(Br)n1; Clc1coc(Br)[nH+]1; 8.775
H: Clc1cocn1; Clc1coc[nH+]1; 8.802
acetyl: CC(=O)c1nc(Cl)co1; CC(=O)c1[nH+]c(Cl)co1; 8.862
carbamoyl: NC(=O)c1nc(Cl)co1; NC(=O)c1[nH+]c(Cl)co1; 8.872
ethynyl: C#Cc1nc(Cl)co1; C#Cc1[nH+]c(Cl)co1; 8.927
hydroxy: Oc1nc(Cl)co1; Oc1[nH+]c(Cl)co1; 8.931
methoxycarbonyl: COC(=O)c1nc(Cl)co1; COC(=O)c1[nH+]c(Cl)co1; 8.940
mercapto: Sc1nc(Cl)co1; Sc1[nH+]c(Cl)co1; 8.973
methyl: Cc1nc(Cl)co1; Cc1[nH+]c(Cl)co1; 9.115
vinyl: C=Cc1nc(Cl)co1; C=Cc1[nH+]c(Cl)co1; 9.128
methoxy: COc1nc(Cl)co1; COc1[nH+]c(Cl)co1; 9.150
hydroxymethyl: OCc1nc(Cl)co1; OCc1[nH+]c(Cl)co1; 9.166
methylthio: CSc1nc(Cl)co1; CSc1[nH+]c(Cl)co1; 9.173
ethyl: CCc1nc(Cl)co1; CCc1[nH+]c(Cl)co1; 9.191
acetoxy: CC(=O)Oc1nc(Cl)co1; CC(=O)Oc1[nH+]c(Cl)co1; 9.218
isopropyl: CC(C)c1nc(Cl)co1; CC(C)c1[nH+]c(Cl)co1; 9.254
phenyl: Clc1coc(-c2ccccc2)n1; Clc1coc(-c2ccccc2)[nH+]1; 9.278
amino: Nc1nc(Cl)co1; Nc1[nH+]c(Cl)co1; 9.294
cyclopropyl: Clc1coc(C2CC2)n1; Clc1coc(C2CC2)[nH+]1; 9.303
tert-butyl: CC(C)(C)c1nc(Cl)co1; CC(C)(C)c1[nH+]c(Cl)co1; 9.322
aminomethyl: NCc1nc(Cl)co1; NCc1[nH+]c(Cl)co1; 9.357
benzyl: Clc1coc(Cc2ccccc2)n1; Clc1coc(Cc2ccccc2)[nH+]1; 9.385
acetamido: CC(=O)Nc1nc(Cl)co1; CC(=O)Nc1[nH+]c(Cl)co1; 9.463